## Proton affinities (calculated, isolated molecules, 298.15 K, ±1.9 kJ/mol)

### CC#CC(N)CN

ion formed: atom, proton affinity (kJ/mol)
- CC#CC(N)C[NH3+]: N, 957.6
- CC#CC([NH3+])CN: N, 955.7

### CSNC(=O)NCCl

- CSNC(=[OH+])NCCl: O, 873.0
- C[SH+]NC(=O)NCCl: S, 814.9

### CSCC=CCC(C)C

- C[SH+]CC=CCC(C)C: S, 856.7